**Calculated electron affinities of radicals (gas phase, 298.15 K, ±0.6 kcal/mol)**

radical	anion	electron affinity (kcal/mol)
[CH2]C(=O)N1CCN(c2ccccc2)CC1	[CH2-]C(=O)N1CCN(c2ccccc2)CC1	42.2